# Bonds broken and formed, calculated (gas phase, 298.15 K, bond dissociation enthalpies in kJ/mol, ±2 kJ/mol)

CC(=O)CN=CCCO + hydrogen peroxide (OO) → OCCC=NCO + acetic acid (CC(=O)O): ΔH -306.2 kJ/mol
  broken: C-C in CC(=O)CN=CCCO 298.6, O-O in hydrogen peroxide (OO) 209.5
  formed: C-O in OCCC=NCO 356.8, C-O in acetic acid (CC(=O)O) 457.5

CC(=O)CN=CCCl + water (O) → methanol (CO) + O=CCN=CCCl: ΔH 94.7 kJ/mol
  broken: C-C in CC(=O)CN=CCCl 358.4, O-H in water (O) 496.4
  formed: C-O in methanol (CO) 384.1, C-H in O=CCN=CCCl 376.0

CC(=O)CN=CCF + hydrogen chloride (Cl) → acetyl chloride (CC(=O)Cl) + CN=CCF: ΔH 1.8 kJ/mol
  broken: C-C in CC(=O)CN=CCF 294.5, Cl-H in hydrogen chloride (Cl) 431.1
  formed: C-Cl in acetyl chloride (CC(=O)Cl) 352.4, C-H in CN=CCF 371.4

CC(=O)NCC=NCF + methane (C) → ethane (CC) + O=CNCC=NCF: ΔH 37.1 kJ/mol
  broken: C-C in CC(=O)NCC=NCF 371.7, C-H in methane (C) 438.0
  formed: C-C in ethane (CC) 376.5, C-H in O=CNCC=NCF 396.1